Geometry (calculated, gas phase, Å, at the energy minimum)

26
C11H13NO
C 0.4423 -0.5903 2.9961
H 0.8767 -2.8097 0.4769
H 0.3940 -1.0971 -3.8722
C -0.0873 1.8904 2.8465
N 0.3142 2.0486 4.1431
C 0.6799 -1.8662 0.9692
H 0.5351 0.6384 -4.0911
H -1.4754 -0.1891 -5.2781
C 0.3847 -0.8664 -1.2710
C -1.4860 -0.0805 -4.1948
H 0.8881 -2.6861 2.9392
C -0.0710 -0.1418 -3.6235
C 0.4033 -0.7375 0.1914
H -0.0541 1.3763 0.2971
O -0.6489 2.7791 2.2346
H 0.2524 2.9830 4.5065
C -0.0569 0.0485 -2.1408
H 1.0232 1.4510 4.5233
C 0.1802 0.5507 2.2347
H -0.4593 0.9881 -1.7750
H 0.4240 -0.5510 4.0762
H 0.7577 -1.8094 -1.6597
H -2.1040 -0.8737 -3.7765
H -1.9593 0.8718 -3.9565
C 0.1553 0.4704 0.8477
C 0.6910 -1.7973 2.3568

Structure: CC/C=C/c1cccc(C(N)=O)c1

26
C11H13NO
C 0.9177 1.2679 2.2351
H -1.1670 -2.8951 -2.0511
H -3.2553 -2.2638 -0.9091
C -2.4125 -0.5257 0.0192
C -0.0622 -1.2033 -1.2941
H 2.0358 3.1215 2.0788
C -1.2737 0.2652 0.2113
N 1.1781 -2.3393 -3.0483
C -1.3546 1.4423 1.0924
H 2.0172 2.1744 0.5954
H 0.9714 0.2547 1.8399
C 2.0691 2.1070 1.6814
H -0.6560 2.7710 2.5165
C -2.3728 -1.6510 -0.7923
H 0.7856 0.5198 -0.3855
H 3.0300 1.6692 1.9468
C -0.1064 -0.0829 -0.4684
H -2.2944 1.9820 1.0565
C 1.2374 -1.4963 -1.9750
H 0.3129 -2.4664 -3.5378
H 2.0272 -2.4324 -3.5765
O 2.2899 -1.0306 -1.5800
H 1.0292 1.1923 3.3192
C -1.1969 -1.9980 -1.4483
C -0.4191 1.8777 1.9476
H -3.3307 -0.2602 0.5266

Structure: CC/C=C\c1cccc(C(N)=O)c1

25
C11H14
H 2.1718 1.2495 2.5307
C -2.4006 -0.2819 -1.9243
C 1.6080 1.8930 0.5095
C 0.5566 -2.3569 0.4036
C 1.1097 -0.3126 1.6832
C -1.3434 -1.0012 -1.1342
H 1.2841 -0.9037 2.5756
H -0.8336 0.7054 0.0485
C -1.0885 -2.3542 -1.3555
C 0.3424 -0.9941 0.6263
H -1.6359 -2.8818 -2.1259
C -0.1475 -3.0287 -0.5867
H 1.0349 3.6072 1.7098
H 0.0363 -4.0800 -0.7593
C 1.6398 0.9177 1.6447
H 1.2870 -2.8834 1.0035
H -2.2374 0.7941 -1.9090
H -3.3910 -0.4749 -1.5104
H 1.2865 1.3989 -0.4060
H -0.3216 2.7822 0.9565
H 0.7341 3.8117 -0.0157
H 2.6258 2.2501 0.3369
C 0.7110 3.0949 0.8041
C -0.6223 -0.3382 -0.1443
H -2.4065 -0.6130 -2.9616

Structure: CC/C=C\c1cccc(C)c1

26
C11H14O
H -1.5620 -2.1786 -3.0897
C -0.4337 -3.7639 -2.1809
C -0.4665 -1.3625 -1.4652
H 2.5620 1.1809 -0.9577
H -2.0048 1.1083 2.6637
C -0.2968 0.6763 0.7739
C -1.1294 1.7181 2.9037
H -1.1705 -4.0187 -1.4191
C 2.0276 2.1824 0.8652
C 1.8175 1.2857 -0.1792
H -1.2200 0.1118 0.7395
C 0.4836 -0.4276 -1.3526
C -0.5848 -2.3081 -2.6172
H 1.2189 -0.3461 -2.1476
C -0.0940 1.5612 1.8229
H -1.7683 3.4414 2.2808
C 0.6582 0.5124 -0.2387
O -1.4964 3.0728 3.1238
H -1.1991 -1.4839 -0.6734
H 1.2303 3.0173 2.6793
H -0.5724 -4.4412 -3.0220
H -0.7351 1.3720 3.8582
H 0.1663 -2.0616 -3.3690
H 2.9345 2.7701 0.8938
C 1.0799 2.3196 1.8669
H 0.5552 -3.9381 -1.7592

Structure: CC/C=C/c1cccc(CO)c1